# Computed proton affinities (isolated molecules, 298.15 K, ±0.5 kcal/mol)

## C#CCC=NC[N+](=O)[O-]

ion formed: atom | proton affinity (kcal/mol)
C#CCC=[NH+]C[N+](=O)[O-]: N | 210.5

## C#CCN=CCBr

C#CC[NH+]=CCBr: N | 217.2

## C#CCN=CCC

C#CC[NH+]=CCC: N | 222.6

## C#CCN=CCC(C)=O

C#CC[NH+]=CCC(C)=O: N | 226.5

## C#CCN=CCC(N)=O

C#CC[NH+]=CCC(N)=O: N | 229.9

## C#CCN=CCC1CC1

C#CC[NH+]=CCC1CC1: N | 226.7

## C#CCN=CCC=O

C#CC[NH+]=CCC=O: N | 224.7

## C#CCN=CCCN

C#CC[NH+]=CCCN: N | 231.8
C#CCN=CCC[NH3+]: N | 230.8

## C#CCN=CCO

C#CC[NH+]=CCO: N | 221.5

## C=CCC=NCC(=O)O

C=CCC=[NH+]CC(=O)O: N | 224.5

## C=CCC=NCC(C)=O

C=CCC=[NH+]CC(C)=O: N | 228.2

## C=CCC=NCC=C

C=CCC=[NH+]CC=C: N | 228.1